Computed enthalpies of homolysis of CC(=O)Nc1cncc(C(NO)c2ccnnc2)c1 (isolated molecules, 298.15 K, ±0.7 kcal/mol)

bond	radicals formed	enthalpy of homolysis (kcal/mol)
C-C	[CH3] + O=[C]Nc1cncc(C(NO)c2ccnnc2)c1	88.6
C-N	C[C]=O + [NH]c1cncc(C(NO)c2ccnnc2)c1	84.1
C-N	CC([NH])=O + ONC(c1c[c]cnc1)c1ccnnc1	110.1
C-C	CC(=O)Nc1c[c]cnc1 + ON[CH]c1ccnnc1	86.5
C-N	CC(=O)Nc1cncc([CH]c2ccnnc2)c1 + [NH]O	54.3
N-O	CC(=O)Nc1cncc(C([NH])c2ccnnc2)c1 + [OH]	63.2
C-C	CC(=O)Nc1cncc([CH]NO)c1 + [c]1ccnnc1	86.9
C-H	[CH2]C(=O)Nc1cncc(C(NO)c2ccnnc2)c1 + [H]	98.0
N-H	CC(=O)[N]c1cncc(C(NO)c2ccnnc2)c1 + [H]	97.1
C-H	CC(=O)Nc1[c]ncc(C(NO)c2ccnnc2)c1 + [H]	106.1
C-H	CC(=O)Nc1cn[c]c(C(NO)c2ccnnc2)c1 + [H]	107.7
C-H	CC(=O)Nc1cncc([C](NO)c2ccnnc2)c1 + [H]	81.0
N-H	CC(=O)Nc1cncc(C([N]O)c2ccnnc2)c1 + [H]	83.0
O-H	CC(=O)Nc1cncc(C(N[O])c2ccnnc2)c1 + [H]	76.4
C-H	CC(=O)Nc1cncc(C(NO)c2[c]cnnc2)c1 + [H]	111.5
C-H	CC(=O)Nc1cncc(C(NO)c2c[c]nnc2)c1 + [H]	108.6
C-H	CC(=O)Nc1cncc(C(NO)c2[c]nncc2)c1 + [H]	108.4
C-H	CC(=O)Nc1[c]c(C(NO)c2ccnnc2)cnc1 + [H]	110.8